# Calculated heats of reaction (gas phase, 298.15 K, ±3 to 6 kJ/mol)

{"reaction": "CCc1ccc([N+](=O)[O-])nn1 + chlorine, ClCl → CCc1nnc([N+](=O)[O-])cc1Cl + hydrogen chloride, Cl", "type": "chlorination of the aromatic ring", "delta_h_kj_per_mol": -116}
{"reaction": "CCc1ccc([N+](=O)[O-])nn1 + 3 hydrogen, [H][H] → CCc1ccc(N)nn1 + 2 water, O", "type": "reduction of the nitro group with hydrogen", "delta_h_kj_per_mol": -498}
{"reaction": "CCc1ccc([N+](=O)[O-])nn1 + nitric acid, O[N+](=O)[O-] → CCc1nnc([N+](=O)[O-])cc1[N+](=O)[O-] + water, O", "type": "nitration of the aromatic ring with nitric acid", "delta_h_kj_per_mol": -90}
{"reaction": "CCc1ccc([N+](=O)[O-])nn1 + methane, C → ethane, CC + Cc1ccc([N+](=O)[O-])nn1", "type": "exchange of groups with methane", "delta_h_kj_per_mol": 11}
{"reaction": "O=C(c1cnc(C=CN2CCc3ccccc32)cn1)c1ncco1 + 1,3-butadiene, C=CC=C → O=C(c1cnc(C2CC=CCC2N2CCc3ccccc32)cn1)c1ncco1", "type": "Diels-Alder reaction with 1,3-butadiene", "delta_h_kj_per_mol": -121}
{"reaction": "O=C(c1cnc(C=CN2CCc3ccccc32)cn1)c1ncco1 + water, O → O=C(c1cnc(CC(O)N2CCc3ccccc32)cn1)c1ncco1", "type": "addition of water to the C=C bond", "delta_h_kj_per_mol": -14}
{"reaction": "O=C(c1cnc(C=CN2CCc3ccccc32)cn1)c1ncco1 + water, O → OC(O)(c1cnc(C=CN2CCc3ccccc32)cn1)c1ncco1", "type": "hydration of the carbonyl group", "delta_h_kj_per_mol": -34}
{"reaction": "O=C(c1cnc(C=CN2CCc3ccccc32)cn1)c1ncco1 + chlorine, ClCl → O=C(c1cnc(C=CN2CCc3c(Cl)cccc32)cn1)c1ncco1 + hydrogen chloride, Cl", "type": "chlorination of the aromatic ring", "delta_h_kj_per_mol": -123}
{"reaction": "CC(=O)OCCCCC=O + water, O → CC(=O)OCCCCC(O)O", "type": "hydration of the carbonyl group", "delta_h_kj_per_mol": -28}
{"reaction": "CC(=O)OCCCCC=O + hydrogen, [H][H] → CC(=O)OCCCCCO", "type": "hydrogenation of the C=O bond", "delta_h_kj_per_mol": -77}
{"reaction": "CC(=O)OCCCCC=O + methylamine, CN → CN=CCCCCOC(C)=O + water, O", "type": "imine formation with methylamine", "delta_h_kj_per_mol": -24}
{"reaction": "CC(=O)OCCCCC=O + hydroxylamine, NO → CC(=O)OCCCCC=NO + water, O", "type": "oxime formation", "delta_h_kj_per_mol": -52}
{"reaction": "N#Cc1ccc(NC(=O)NC2CC2)cc1 + chlorine, ClCl → N#Cc1ccc(NC(=O)NC2(Cl)CC2)cc1 + hydrogen chloride, Cl", "type": "chlorination of a saturated carbon", "delta_h_kj_per_mol": -125}
{"reaction": "N#Cc1ccc(NC(=O)NC2CC2)cc1 + nitric acid, O[N+](=O)[O-] → N#Cc1ccc(NC(=O)NC2CC2)c([N+](=O)[O-])c1 + water, O", "type": "nitration of the aromatic ring with nitric acid", "delta_h_kj_per_mol": -123}
{"reaction": "N#Cc1ccc(NC(=O)NC2CC2)cc1 + hydrogen, [H][H] → CC(C)NC(=O)Nc1ccc(C#N)cc1", "type": "opening of the three-membered ring with hydrogen", "delta_h_kj_per_mol": -160}
{"reaction": "N#Cc1ccc(NC(=O)NC2CC2)cc1 + water, O → N#Cc1ccc(NC(=O)O)cc1 + aminocyclopropane, NC1CC1", "type": "hydrolysis of the C(=O)-N bond", "delta_h_kj_per_mol": 18}
{"reaction": "COC(=O)C1CC(C(C)C)CO1 + chlorine, ClCl → CC(C)C1COC(C(=O)OCCl)C1 + hydrogen chloride, Cl", "type": "chlorination of a saturated carbon", "delta_h_kj_per_mol": -118}
{"reaction": "COC(=O)C1CC(C(C)C)CO1 + methane, C → CC1CC(C(C)C)CO1 + methyl formate, COC=O", "type": "exchange of groups with methane", "delta_h_kj_per_mol": 26}
{"reaction": "COC(=O)C1CC(C(C)C)CO1 + water, O → CC(C)C1COC(C(=O)O)C1 + methanol, CO", "type": "hydrolysis of the C(=O)-O bond", "delta_h_kj_per_mol": 15}
{"reaction": "COC(=O)C1CC(C(C)C)CO1 + chlorine, ClCl → COC(=O)C1CC(Cl)(C(C)C)CO1 + hydrogen chloride, Cl", "type": "chlorination of a saturated carbon", "delta_h_kj_per_mol": -131}
{"reaction": "C=C(C)C1CC(=O)OC1=O + 1,3-butadiene, C=CC=C → CC1(C2CC(=O)OC2=O)CC=CCC1", "type": "Diels-Alder reaction with 1,3-butadiene", "delta_h_kj_per_mol": -167}
{"reaction": "C=C(C)C1CC(=O)OC1=O + bromine, BrBr → CC(Br)(CBr)C1CC(=O)OC1=O", "type": "addition of bromine to the C=C bond", "delta_h_kj_per_mol": -122}
{"reaction": "C=C(C)C1CC(=O)OC1=O + methane, C → C=CC1CC(=O)OC1=O + ethane, CC", "type": "exchange of groups with methane", "delta_h_kj_per_mol": 26}
{"reaction": "C=C(C)C1CC(=O)OC1=O + water, O → CC(C)(O)C1CC(=O)OC1=O", "type": "addition of water to the C=C bond", "delta_h_kj_per_mol": -66}